Calculated positions (Å) and forces (kcal/mol/Å, ±0.2), a distorted molecule. Atoms in the order of the SMILES, hydrogens last

**C=C/C=C/C=C\CC(=O)O**

Energy above the relaxed shape: 13.1 kcal/mol

C1: at (-4.386, -0.193, 0.979); force (-0.5, -0.9, 0.1)
C2: at (-3.105, -0.496, 0.729); force (0.2, -0.6, 0.0)
C3: at (-2.072, 0.497, 0.530); force (0.0, -0.2, 0.2)
C4: at (-0.781, 0.196, 0.286); force (0.0, 1.2, -0.9)
C5: at (0.240, 1.204, 0.088); force (-0.7, 5.4, 0.7)
C6: at (1.543, 0.978, -0.142); force (-13.0, -33.4, -5.7)
C7: at (2.100, -0.464, -0.266); force (137.8, 157.5, 70.1)
C8: at (3.382, -0.390, -1.135); force (-24.3, -17.3, -4.1)
O9: at (3.901, 0.563, -1.649); force (-3.8, -0.7, 9.2)
O10: at (3.844, -1.648, -1.300); force (5.8, -0.6, -1.5)
H11: at (-5.131, -0.962, 1.121); force (0.4, 0.3, 0.0)
H12: at (-4.711, 0.836, 1.047); force (-0.1, 0.5, -0.1)
H13: at (-2.803, -1.536, 0.666); force (-0.2, 0.3, 0.1)
H14: at (-2.371, 1.539, 0.587); force (0.1, 0.1, -0.2)
H15: at (-0.495, -0.848, 0.241); force (-0.1, -0.5, 0.2)
H16: at (-0.095, 2.234, 0.135); force (-0.6, 0.1, 1.4)
H17: at (2.208, 1.820, -0.274); force (4.1, -6.1, -0.4)
H18: at (1.494, -1.145, -0.565); force (-89.9, -100.2, -44.8)
H19: at (2.538, -0.701, 0.757); force (-16.4, -4.2, -24.4)
H20: at (4.616, -1.578, -1.875); force (1.1, -0.9, 0.2)